## Effects of one substituent, computed (isolated molecules, 298.15 K, ±0.5 kcal/mol)

### Bond dissociation enthalpy

substituent: molecule, product, bond dissociation enthalpy (kcal/mol)
- ethyl: C#CC1CCN(CC)C(=O)C1, C#CC1[CH]CN(CC)C(=O)C1 + [H], 101.0
- acetoxy: C#CC1CCN(OC(C)=O)C(=O)C1, C#CC1[CH]CN(OC(C)=O)C(=O)C1 + [H], 101.4
- aminomethyl: C#CC1CCN(CN)C(=O)C1, C#CC1[CH]CN(CN)C(=O)C1 + [H], 101.1
- vinyl: C#CC1CCN(C=C)C(=O)C1, C#CC1[CH]CN(C=C)C(=O)C1 + [H], 100.4
- tert-butyl: C#CC1CCN(C(C)(C)C)C(=O)C1, C#CC1[CH]CN(C(C)(C)C)C(=O)C1 + [H], 100.3
- amino: C#CC1CCN(N)C(=O)C1, C#CC1[CH]CN(N)C(=O)C1 + [H], 100.9
- phenyl: C#CC1CCN(c2ccccc2)C(=O)C1, C#CC1[CH]CN(c2ccccc2)C(=O)C1 + [H], 100.2
- methylthio: C#CC1CCN(SC)C(=O)C1, C#CC1[CH]CN(SC)C(=O)C1 + [H], 101.1

- hydroxy: O=[N+]([O-])c1ccc(O)nn1, O=[N+]([O-])c1[c]cc(O)nn1 + [H], 114.5
- H: O=[N+]([O-])c1cccnn1, O=[N+]([O-])c1[c]ccnn1 + [H], 113.9
- acetoxy: CC(=O)Oc1ccc([N+](=O)[O-])nn1, CC(=O)Oc1c[c]c([N+](=O)[O-])nn1 + [H], 114.4
- cyclopropyl: O=[N+]([O-])c1ccc(C2CC2)nn1, O=[N+]([O-])c1[c]cc(C2CC2)nn1 + [H], 113.7
- methyl: Cc1ccc([N+](=O)[O-])nn1, Cc1c[c]c([N+](=O)[O-])nn1 + [H], 113.7
- acetyl: CC(=O)c1ccc([N+](=O)[O-])nn1, CC(=O)c1c[c]c([N+](=O)[O-])nn1 + [H], 114.2
- vinyl: C=Cc1ccc([N+](=O)[O-])nn1, C=Cc1c[c]c([N+](=O)[O-])nn1 + [H], 113.8
- nitro: O=[N+]([O-])c1ccc([N+](=O)[O-])nn1, O=[N+]([O-])c1[c]cc([N+](=O)[O-])nn1 + [H], 115.2

### Proton affinity

substituent: molecule, product, proton affinity (kcal/mol)
- cyano: N#CCSCC(F)(F)F, N#CC[SH+]CC(F)(F)F, 173.6
- ethynyl: C#CCSCC(F)(F)F, C#CC[SH+]CC(F)(F)F, 186.1
- formyl: O=CCSCC(F)(F)F, O=CC[SH+]CC(F)(F)F, 187.0
- carboxy: O=C(O)CSCC(F)(F)F, O=C(O)C[SH+]CC(F)(F)F, 187.7
- mercapto: FC(F)(F)CSCS, FC(F)(F)C[SH+]CS, 186.4
- methoxycarbonyl: COC(=O)CSCC(F)(F)F, COC(=O)C[SH+]CC(F)(F)F, 191.5
- methyl: CCSCC(F)(F)F, CC[SH+]CC(F)(F)F, 191.3
- cyclopropyl: FC(F)(F)CSCC1CC1, FC(F)(F)C[SH+]CC1CC1, 193.6